**Reaction thermochemistry, calculated (isolated molecules, 298.15 K, machine-learned potential, ±2 kJ/mol)**

| reaction | type | reaction enthalpy (kJ/mol) | Gibbs energy of reaction (kJ/mol) |
| --- | --- | --- | --- |
| C=CC(=C)C1CCC1 + BrBr -> C=C(C(Br)CBr)C1CCC1 | addition of bromine to the C=C bond | -108.3 | -61.0 |
| C=CC(=C)C1CCC1 + [H][H] -> C=C(CC)C1CCC1 | hydrogenation of the C=C bond | -112.4 | -78.1 |
| C=CC(=C)C1CCC1 + [H][H] -> C=CC(=C)CCCC | opening of the four-membered ring with hydrogen | -141.0 | -112.1 |
| C=CC(=C)C1CCC1 + ClCl -> C=CC(=C)C1CCC1Cl + Cl | chlorination of a saturated carbon | -135.9 | -133.7 |
| C=CC(=C)C1CCC1 + [H][H] -> C=CC(=C)C(C)CC | opening of the four-membered ring with hydrogen | -140.7 | -110.0 |
| C=CC(=C)C1CCC1 + O -> C=CC(CO)C1CCC1 | addition of water to the C=C bond | -20.8 | 23.4 |
| C=CC(=C)C1CCC1 + O -> C=C(C(C)O)C1CCC1 | addition of water to the C=C bond | -35.0 | 10.7 |
| C=CC(=C)C1CCC1 + C=CC=C -> C=C(C1CC=CCC1)C1CCC1 | Diels-Alder reaction with 1,3-butadiene | -150.0 | -88.7 |
| COC1CCCC(O)C1 + ClCl -> COC1CC(O)CCC1Cl + Cl | chlorination of a saturated carbon | -127.3 | -125.6 |
| COC1CCCC(O)C1 -> COC1CCCC(=O)C1 + [H][H] | loss of hydrogen from the alcohol | 60.8 | 23.8 |
| COC1CCCC(O)C1 -> COC1C=CCCC1 + O | loss of water | 48.6 | 0.6 |
| COC1CCCC(O)C1 -> COC1CC=CCC1 + O | loss of water | 43.2 | -5.0 |
| COC1CCCC(O)C1 + ClCl -> COC1(Cl)CCCC(O)C1 + Cl | chlorination of a saturated carbon | -149.2 | -143.9 |
| CC(C)(C)C=CBr + BrBr -> CC(C)(C)C(Br)C(Br)Br | addition of bromine to the C=C bond | -88.1 | -37.2 |
| CC(C)(C)C=CBr + Cl -> CC(C)(C)C=CCl + Br | exchange of bromine for chlorine | 5.5 | 5.5 |
| CC(C)(C)C=CBr + Cl -> CC(C)(C)C(Cl)CBr | addition of hydrogen chloride to the C=C bond | -61.2 | -15.5 |
| CC(C)(C)C=CBr + O -> CC(C)(C)C(O)CBr | addition of water to the C=C bond | -52.9 | -4.6 |
| CC(C)(C)C=CBr + Br -> CC(C)(C)C(Br)CBr | addition of hydrogen bromide to the C=C bond | -68.1 | -21.9 |
| CC(C)(C)C=CBr + C -> CC + CC(C)C=CBr | exchange of groups with methane | 18.8 | 13.2 |
| CC(C)(C)C=CBr + O -> CC(C)(C)CC(O)Br | addition of water to the C=C bond | -52.8 | -4.4 |
| CC(C)(C)C=CBr + Br -> CC(C)(C)CC(Br)Br | addition of hydrogen bromide to the C=C bond | -51.2 | -4.6 |